# Conformers, computed (isolated molecules, atoms numbered as in the SMILES, hydrogens last, ±0.004 eV)

## CC(C)(C)c1cc(CN)ccn1

conformer	shape	ΔE (eV)
1	C1-C2-C5-C6 2°; C6-C7-C8-N9 33°; C7-C8-N9-H25 -174°	0.000
2	C1-C2-C5-C6 1°; C6-C7-C8-N9 -152°; C7-C8-N9-H25 -174°	0.000
3	C1-C2-C5-C6 177°; C6-C7-C8-N9 -26°; C7-C8-N9-H25 -68°	0.034
4	C1-C2-C5-C6 -178°; C6-C7-C8-N9 -145°; C7-C8-N9-H25 -174°	0.039
5	C1-C2-C5-C6 180°; C6-C7-C8-N9 -88°; C7-C8-N9-H25 -57°	0.048

## CCO[C@]1(C(N)=O)CCCCCN1

conformer	shape	ΔE (eV)
1	C1-C2-O3-C4 169°; C2-O3-C4-C5 -72°; O3-C4-C5-N6 -37°; C4-C5-N6-H19 14°; hydrogen bond N13-H···O7 2.12 Å	0.000
2	C1-C2-O3-C4 -106°; C2-O3-C4-C5 -71°; O3-C4-C5-N6 -34°; C4-C5-N6-H19 179°; hydrogen bond N13-H···O7 2.13 Å	0.030
3	C1-C2-O3-C4 68°; C2-O3-C4-C5 -87°; O3-C4-C5-N6 -38°; C4-C5-N6-H19 18°; hydrogen bond N13-H···O7 2.11 Å	0.061
4	C1-C2-O3-C4 171°; C2-O3-C4-C5 44°; O3-C4-C5-N6 83°; C4-C5-N6-H19 -180°	0.083
5	C1-C2-O3-C4 -173°; C2-O3-C4-C5 -48°; O3-C4-C5-N6 112°; C4-C5-N6-H19 -9°	0.093

## CNc1ncnc(S)n1

conformer	shape	ΔE (eV)
1	C1-N2-C3-N4 179°; N6-C7-S8-H15 0°	0.000
2	C1-N2-C3-N4 -3°; N6-C7-S8-H15 0°	0.010
3	C1-N2-C3-N4 178°; N6-C7-S8-H15 180°	0.012
4	C1-N2-C3-N4 -3°; N6-C7-S8-H15 -180°	0.020

## C[C@H](c1ccncc1)[C@H]1CCC[C@H]1NS(=O)(=O)[C@]1(NO)CCCN1

conformer	shape	ΔE (eV)
1	C1-C2-C3-C4 120°; C1-C2-C9-C10 175°; C12-C13-N14-S15 -120°; C13-N14-S15-O16 -165°; N14-S15-C18-N19 63°; hydrogen bond N14-H···O20 2.27 Å	0.000
2	C1-C2-C3-C4 -51°; C1-C2-C9-C10 63°; C12-C13-N14-S15 -112°; C13-N14-S15-O16 18°; N14-S15-C18-N19 -79°; hydrogen bond N19-H···O17 2.28 Å	0.011
3	C1-C2-C3-C4 -59°; C1-C2-C9-C10 176°; C12-C13-N14-S15 -146°; C13-N14-S15-O16 -107°; N14-S15-C18-N19 33°	0.046
4	C1-C2-C3-C4 118°; C1-C2-C9-C10 162°; C12-C13-N14-S15 -160°; C13-N14-S15-O16 -18°; N14-S15-C18-N19 167°	0.073
5	C1-C2-C3-C4 125°; C1-C2-C9-C10 83°; C12-C13-N14-S15 -125°; C13-N14-S15-O16 -159°; N14-S15-C18-N19 168°	0.075

## C[C@H](c1ccncc1)[C@H]1CCC[C@H]1NS(=O)(=O)[C@@]1(NO)CCCN1

conformer	shape	ΔE (eV)
1	C1-C2-C3-C4 122°; C1-C2-C9-C10 -175°; C12-C13-N14-S15 -74°; C13-N14-S15-O16 100°; N14-S15-C18-N19 -20°; hydrogen bond N14-H···O20 2.29 Å; hydrogen bond N24-H···O16 2.15 Å	0.000
2	C1-C2-C3-C4 120°; C1-C2-C9-C10 -175°; C12-C13-N14-S15 -96°; C13-N14-S15-O16 48°; N14-S15-C18-N19 65°	0.025
3	C1-C2-C3-C4 -58°; C1-C2-C9-C10 63°; C12-C13-N14-S15 -171°; C13-N14-S15-O16 -140°; N14-S15-C18-N19 -77°	0.035
4	C1-C2-C3-C4 122°; C1-C2-C9-C10 174°; C12-C13-N14-S15 -134°; C13-N14-S15-O16 -142°; N14-S15-C18-N19 -175°	0.046
5	C1-C2-C3-C4 -53°; C1-C2-C9-C10 87°; C12-C13-N14-S15 -115°; C13-N14-S15-O16 -40°; N14-S15-C18-N19 61°	0.076

## C[C@H](c1ccncc1)[C@H]1CCC[C@@H]1NS(=O)(=O)[C@@]1(NO)CCCN1

conformer	shape	ΔE (eV)
1	C1-C2-C3-C4 -20°; C1-C2-C9-C10 -72°; C12-C13-N14-S15 116°; C13-N14-S15-O16 27°; N14-S15-C18-N19 70°	0.000
2	C1-C2-C3-C4 138°; C1-C2-C9-C10 77°; C12-C13-N14-S15 107°; C13-N14-S15-O16 42°; N14-S15-C18-N19 73°; hydrogen bond O20-H···O16 2.03 Å	0.022
3	C1-C2-C3-C4 -26°; C1-C2-C9-C10 -62°; C12-C13-N14-S15 75°; C13-N14-S15-O16 70°; N14-S15-C18-N19 -77°; hydrogen bond N14-H···O20 2.06 Å	0.031
4	C1-C2-C3-C4 -17°; C1-C2-C9-C10 -54°; C12-C13-N14-S15 58°; C13-N14-S15-O16 -44°; N14-S15-C18-N19 -35°; hydrogen bond O20-H···N24 2.11 Å; hydrogen bond N24-H···O16 2.25 Å	0.050
5	C1-C2-C3-C4 -66°; C1-C2-C9-C10 176°; C12-C13-N14-S15 164°; C13-N14-S15-O16 -66°; N14-S15-C18-N19 62°	0.059